Acidities (calculated, isolated molecules, 298.15 K, machine-learned potential, ±2 kJ/mol):

O=C(O)CC=NC(=O)CCl:

| ion formed | atom | deprotonation enthalpy (kJ/mol) |
| --- | --- | --- |
| O=C(O)[CH-]C=NC(=O)CCl | C | 1341.8 |
| O=C([O-])CC=NC(=O)CCl | O | 1375.6 |
| O=C(O)CC=NC(=O)[CH-]Cl | C | 1394.6 |

CC(C)(C[N+](=O)[O-])[N+](=O)[O-]:

| ion formed | atom | deprotonation enthalpy (kJ/mol) |
| --- | --- | --- |
| CC(C)([CH-][N+](=O)[O-])[N+](=O)[O-] | C | 1433.2 |

CC(CN)Oc1ccccc1:

| ion formed | atom | deprotonation enthalpy (kJ/mol) |
| --- | --- | --- |
| CC(C[NH-])Oc1ccccc1 | N | 1626.6 |

C1CCc2n[nH]nc2C1:

| ion formed | atom | deprotonation enthalpy (kJ/mol) |
| --- | --- | --- |
| C1CCc2n[n-]nc2C1 | N | 1455.5 |

NCNC(=O)CC(=O)OO:

| ion formed | atom | deprotonation enthalpy (kJ/mol) |
| --- | --- | --- |
| NCNC(=O)[CH-]C(=O)OO | C | 1387.2 |
| NC[N-]C(=O)CC(=O)OO | N | 1445.9 |
| NCNC(=O)CC(=O)O[O-] | O | 1453.5 |
| [NH-]CNC(=O)CC(=O)OO | N | 1581.1 |

CC(=O)Nc1cc2ccc(C(C)(C)C)cc2o1:

| ion formed | atom | deprotonation enthalpy (kJ/mol) |
| --- | --- | --- |
| CC(=O)[N-]c1cc2ccc(C(C)(C)C)cc2o1 | N | 1413.5 |
| [CH2-]C(=O)Nc1cc2ccc(C(C)(C)C)cc2o1 | C | 1513.5 |